Calculated positions (Å), relaxed molecules. Atoms in no particular order

31
C13H14O4
H -4.426 0.331 0.074
H -0.453 1.003 2.315
H -1.044 1.402 -2.566
H 1.769 -3.116 1.338
C -4.375 1.270 -0.479
C 0.371 1.238 -0.950
O 1.777 -1.613 -0.076
H 2.291 2.079 1.269
C -0.897 1.306 -1.499
H -5.224 1.341 -1.150
C -1.853 1.139 0.705
O 2.118 0.821 3.361
H 2.345 -1.334 -2.564
H 2.638 0.660 0.267
C 1.945 -1.212 2.257
H 0.597 -1.258 -2.399
H -2.702 1.100 1.370
C -0.566 1.079 1.240
H 1.234 1.277 -1.603
H -4.393 2.106 0.222
H 1.346 -2.698 -3.138
O -3.224 1.316 -1.300
C -2.020 1.252 -0.671
C 1.453 -1.931 -2.382
C 1.956 1.076 1.007
H 1.982 -1.668 3.237
C 1.536 -2.571 -1.035
C 1.831 -2.046 1.219
O 1.407 -3.732 -0.784
C 2.024 0.263 2.282
C 0.560 1.120 0.430

Bonds of each atom but hydrogen, with their lengths:
C5: H1 1.091, H10 1.084, H20 1.091, O22 1.415
C6: C9 1.383, H19 1.083, C31 1.398
O7: C27 1.377, C28 1.367
C9: H3 1.081, C6 1.383, C23 1.396
C11: H17 1.079, C18 1.395, C23 1.391
O12: C30 1.218
C15: H26 1.082, C28 1.336, C30 1.477
C18: H2 1.084, C11 1.395, C31 1.388
O22: C5 1.415, C23 1.360
C23: C9 1.396, C11 1.391, O22 1.360
C24: H13 1.089, H16 1.089, H21 1.082, C27 1.494
C25: H8 1.089, H14 1.089, C30 1.514, C31 1.511
C27: O7 1.377, C24 1.494, O29 1.195
C28: H4 1.078, O7 1.367, C15 1.336
O29: C27 1.195
C30: O12 1.218, C15 1.477, C25 1.514
C31: C6 1.398, C18 1.388, C25 1.511

Double bonds: O12=C30, C15=C28, C27=O29
Aromatic bonds: C6:C9, C6:C31, C9:C23, C11:C18, C11:C23, C18:C31

SMILES: COc1ccc(CC(=O)/C=C\OC(C)=O)cc1

Atoms in the order of the SMILES: C5, O22, C23, C9, C6, C31, C25, C30, O12, C15, C28, O7, C27, C24, O29, C18, C11

---

19
C8H8N2O
C 2.226 -1.057 -1.822
N -1.213 0.722 -0.048
N 3.268 -1.418 -1.062
H 4.021 -1.484 0.848
H 2.327 -1.252 -2.881
C 0.983 -0.239 0.046
H 0.256 -0.197 -1.977
H 2.034 -0.446 1.916
C -0.202 0.380 0.649
H -0.182 0.542 1.730
C 1.074 -0.471 -1.326
C -3.628 0.871 0.262
C 3.171 -1.189 0.248
C -2.269 1.357 0.665
H -4.381 1.298 0.915
H -3.661 -0.217 0.292
H -3.817 1.170 -0.769
O -2.068 2.237 1.467
C 2.057 -0.608 0.847

Bonds of each atom but hydrogen, with their lengths:
C1: N3 1.339, H5 1.082, C11 1.384
N2: C9 1.275, C14 1.424
N3: C1 1.339, C13 1.333
C6: C9 1.467, C11 1.394, C19 1.390
C9: N2 1.275, C6 1.467, H10 1.093
C11: C1 1.384, C6 1.394, H7 1.081
C12: C14 1.498, H15 1.084, H16 1.089, H17 1.090
C13: N3 1.333, H4 1.081, C19 1.392
C14: N2 1.424, C12 1.498, O18 1.207
O18: C14 1.207
C19: C6 1.390, H8 1.081, C13 1.392

Double bonds: N2=C9, C14=O18
Aromatic bonds: C1:N3, C1:C11, N3:C13, C6:C11, C6:C19, C13:C19

SMILES: CC(=O)/N=C/c1ccncc1

Atoms in the order of the SMILES: C12, C14, O18, N2, C9, C6, C19, C13, N3, C1, C11

---

29
C13H13F3
C 1.295 -0.773 -1.600
H -1.163 3.350 -2.128
H -1.660 3.926 -0.529
C 0.673 0.055 -0.660
C -0.062 1.232 -1.142
C 1.528 -1.381 1.093
C -2.512 0.059 0.557
H 0.299 1.631 -2.085
H -2.434 1.830 2.613
C -1.698 3.081 -1.219
H -3.269 0.089 -0.228
H 1.214 -0.531 -2.651
F 2.012 -4.443 0.852
H 0.374 0.385 1.443
C 0.814 -0.261 0.697
H -2.997 -0.192 1.498
H -2.749 2.920 -1.461
F 3.559 -3.217 1.700
F 3.705 -3.876 -0.347
C 2.007 -1.898 -1.210
C -1.815 1.387 0.648
C 2.121 -2.203 0.140
H -1.813 -0.736 0.297
C -1.890 2.157 1.737
C -1.109 1.857 -0.577
C 2.854 -3.432 0.583
H 1.637 -1.610 2.144
H 2.477 -2.530 -1.949
H -1.403 3.122 1.784

Bonds of each atom but hydrogen, with their lengths:
C1: C4 1.399, H12 1.082, C20 1.387
C4: C1 1.399, C5 1.469, C15 1.400
C5: C4 1.469, H8 1.086, C25 1.344
C6: C15 1.386, C22 1.391, H27 1.081
C7: H11 1.091, H16 1.088, C21 1.503, H23 1.090
C10: H2 1.089, H3 1.092, H17 1.090, C25 1.502
F13: C26 1.343
C15: C4 1.400, C6 1.386, H14 1.080
F18: C26 1.338
F19: C26 1.337
C20: C1 1.387, C22 1.389, H28 1.080
C21: C7 1.503, C24 1.336, C25 1.490
C22: C6 1.391, C20 1.389, C26 1.498
C24: H9 1.082, C21 1.336, H29 1.082
C25: C5 1.344, C10 1.502, C21 1.490
C26: F13 1.343, F18 1.338, F19 1.337, C22 1.498

Double bonds: C5=C25, C21=C24
Aromatic bonds: C1:C4, C1:C20, C4:C15, C6:C15, C6:C22, C20:C22

SMILES: C=C(C)/C(C)=C\c1ccc(C(F)(F)F)cc1

Atoms in the order of the SMILES: C24, C21, C7, C25, C10, C5, C4, C1, C20, C22, C26, F13, F19, F18, C6, C15